A distorted molecule: calculated positions (Å), displacements from the relaxed shape (Å), forces (eV/Å, ±0.009) and work on the way back, half of force times distance (eV); atoms in the order of the SMILES, hydrogens last

COC/C=C/c1ccc(Cl)cc1

23
positions, displacements, forces, work
C 3.616 0.814 -0.477 -0.004 0.048 0.072 -4.496 6.599 -9.181 0.163
O 3.483 -0.142 -1.561 0.121 0.071 -0.028 -1.545 -2.235 0.246 0.176
C 2.517 -1.296 -1.172 0.084 -0.111 -0.080 -1.966 8.597 2.986 0.679
C 1.025 -0.617 -0.958 -0.022 0.022 -0.003 0.567 0.135 -1.940 0.002
C 0.309 -0.736 0.218 -0.032 -0.033 0.039 1.098 2.237 -5.466 0.161
C -1.011 0.007 0.159 0.015 0.222 -0.231 6.139 -5.443 13.943 2.169
C -1.601 -0.136 1.906 -0.070 0.023 0.216 2.345 1.200 -8.998 1.040
C -2.814 0.294 1.816 0.000 -0.013 -0.136 0.879 -0.976 8.898 0.599
C -3.538 0.630 0.810 0.070 -0.088 -0.082 -4.726 2.888 -4.196 0.120
Cl -5.183 1.241 1.198 0.026 -0.056 -0.001 0.928 -0.291 -0.434 -0.020
C -3.090 0.683 -0.442 0.049 0.019 -0.026 0.467 -1.759 -1.605 -0.016
C -1.839 0.013 -0.754 0.016 -0.185 -0.095 -4.104 3.233 -4.870 0.101
H 2.478 1.230 -0.229 -0.248 -0.117 0.081 3.100 -0.515 -0.506 0.375
H 4.394 1.708 -0.973 0.011 0.283 -0.024 -2.418 -2.677 1.933 0.415
H 3.917 0.305 0.225 -0.073 0.002 -0.147 3.646 -4.258 7.730 0.705
H 2.380 -2.003 -1.820 -0.077 -0.035 0.030 0.291 -3.693 -4.359 0.012
H 2.709 -1.661 -0.215 -0.050 -0.043 -0.076 1.024 -0.705 1.541 0.069
H 0.552 -0.004 -1.993 -0.084 0.165 -0.151 1.655 -1.807 3.195 0.460
H 0.906 -1.275 0.923 0.094 -0.121 -0.125 -0.830 0.001 1.353 0.124
H -0.928 -0.436 2.593 -0.021 0.045 0.079 1.649 -0.612 2.338 -0.061
H -3.177 0.460 2.818 0.017 0.108 -0.144 -1.243 -0.155 0.271 0.038
H -3.728 0.986 -1.202 0.049 0.008 0.026 -0.982 0.556 -1.294 0.039
H -1.204 0.040 -1.628 0.300 -0.109 0.051 -1.480 -0.322 -1.586 0.245

Sum of the work: 7.594 eV. Energy above the relaxed shape: 8.555 eV